**Isomers (calculated, isolated molecules, 298.15 K)**

**C10H14N2O2S3 (±3 kJ/mol)**

isomer: ΔH relative to the lowest isomer listed (kJ/mol)
- c1nsc(CO[C@]23CSCSC[C@@H]2CCO3)n1: 0
- OCC[C@H]1C[C@@H]2S[C@H](SCc3ncon3)S[C@H]12: 143

**C7H9NO3 (±0.9 kJ/mol)**

- C=C/C=C(\OC)C(=O)C(N)=O: 0
- C=C/C=C(/OC)C(=O)C(N)=O: 10

**C4H6BrCl (±0.7 kJ/mol)**

- Cl[C@H]1CC[C@@H]1Br: 0
- Cl[C@H]1CC[C@H]1Br: 11